Distorted molecules: computed positions (Å) and forces (eV/Å, ±0.009); atoms in the order of the SMILES, hydrogens last

COc1ccc(C(C)=C=O)cc1:

Energy above the relaxed shape: 4.703 eV

atom x y z Fx Fy Fz
C1 3.278 2.412 -0.189 -4.539 -5.317 -0.603
O2 2.129 2.393 0.714 -3.826 -2.588 0.141
C3 1.110 1.332 0.440 2.530 2.723 0.842
C4 1.290 0.468 -0.542 -4.375 -4.115 0.173
C5 0.144 -0.679 -0.677 4.801 10.813 6.386
C6 -0.855 -0.519 0.133 -4.957 -2.214 1.115
C7 -2.025 -1.559 -0.089 4.017 2.425 0.245
C8 -1.807 -2.575 -1.145 -2.295 -0.146 -1.937
C9 -3.023 -1.495 0.729 9.131 -0.369 -7.280
O10 -3.898 -1.590 1.332 -10.974 -0.493 7.975
C11 -0.984 0.499 1.151 -3.078 -5.727 -3.007
C12 -0.042 1.305 1.271 5.090 6.917 2.281
H13 3.740 1.439 0.035 0.649 0.508 -0.793
H14 3.599 3.142 0.361 3.767 4.793 1.253
H15 2.795 2.472 -1.173 1.297 0.568 -0.100
H16 2.129 0.406 -1.115 1.962 -0.143 -1.553
H17 0.233 -1.274 -1.350 0.988 -7.107 -7.754
H18 -1.737 -2.033 -2.178 0.151 -1.212 1.739
H19 -1.022 -3.309 -0.992 0.532 0.446 0.102
H20 -2.727 -3.211 -1.181 0.575 0.477 -0.280
H21 -1.859 0.436 1.689 -1.584 0.459 1.460
H22 -0.098 2.143 2.000 0.139 -0.695 -0.405

Bond to hydrogen, length, relaxed length, force on H away from its neighbour:
C1–H13 1.100 1.092 -0.338
C1–H14 0.969 1.085 5.571
C1–H15 1.098 1.092 -0.450
C4–H16 1.018 1.079 2.500
C5–H17 0.903 1.081 10.563
C8–H18 1.169 1.090 -2.090
C8–H19 1.086 1.090 0.098
C8–H20 1.119 1.088 -0.735
C11–H21 1.029 1.083 2.082
C12–H22 1.112 1.081 -0.796

C#CCOC(=S)CC(C)(C)C:

Energy above the relaxed shape: 4.224 eV

atom x y z Fx Fy Fz
C1 4.181 2.273 -1.408 -16.708 -3.512 -4.109
C2 2.961 1.941 -1.672 4.894 1.526 0.853
C3 1.521 1.583 -2.062 3.695 -0.147 -0.836
O4 0.867 1.274 -0.948 -3.478 -0.796 4.080
C5 -0.517 0.966 -1.030 3.058 0.434 0.873
S6 -1.199 0.929 -2.459 -1.292 -0.199 -1.142
C7 -1.046 0.671 0.363 -2.494 1.180 -2.945
C8 -0.911 -0.794 0.722 1.315 1.873 6.375
C9 0.568 -1.130 0.853 -3.895 -1.456 8.661
C10 -1.718 -1.825 0.086 -3.193 5.507 -5.226
C11 -1.412 -0.762 2.318 -4.697 -1.484 -4.773
H12 5.039 2.405 -1.176 10.162 1.682 2.707
H13 1.053 2.369 -2.573 -0.464 1.191 -1.020
H14 1.543 0.691 -2.653 0.254 -0.291 -1.081
H15 -0.604 1.435 0.991 0.389 -0.613 0.631
H16 -2.145 0.979 0.252 1.234 -0.654 0.428
H17 0.966 -1.259 0.023 4.154 -0.945 -7.401
H18 0.557 -2.114 1.440 0.243 0.793 -1.138
H19 1.115 -0.525 1.582 -0.107 0.573 -0.735
H20 -1.684 -2.745 0.462 0.073 -3.478 1.771
H21 -2.854 -1.340 -0.025 2.601 -1.728 0.525
H22 -1.393 -1.817 -0.995 -0.397 -0.585 0.786
H23 -1.414 -1.731 2.686 0.614 -2.316 0.506
H24 -2.619 -0.681 2.243 2.694 0.896 0.509
H25 -0.914 -0.219 3.008 1.346 2.549 1.700

Bond to hydrogen, length, relaxed length, force on H away from its neighbour:
C1–H12 0.899 1.061 10.649
C3–H13 1.048 1.089 1.598
C3–H14 1.070 1.090 0.845
C7–H15 1.083 1.092 0.092
C7–H16 1.147 1.089 -1.400
C9–H17 0.929 1.091 8.519
C9–H18 1.146 1.090 -1.266
C9–H19 1.094 1.091 -0.226
C10–H20 0.994 1.091 3.890
C10–H21 1.240 1.091 -3.105
C10–H22 1.129 1.088 -0.871
C11–H23 1.037 1.090 2.344
C11–H24 1.212 1.091 -2.654
C11–H25 1.009 1.091 3.197

O=N[C@@H](C[C@@H]1CO1)C(F)(F)F:

Energy above the relaxed shape: 4.768 eV

atom x y z Fx Fy Fz
O1 1.927 2.427 0.477 -0.986 -5.250 -0.934
N2 2.038 1.154 0.229 3.186 4.718 -0.604
C3 0.911 0.237 0.333 5.872 2.059 11.814
C4 0.061 0.365 -0.653 -8.607 2.617 -4.682
C5 -1.316 -0.261 -0.419 6.844 -7.822 0.530
C6 -2.571 0.158 -0.613 -7.069 -1.144 -5.852
O7 -2.129 0.198 0.583 1.705 0.719 7.090
C8 1.609 -1.121 0.714 3.088 9.097 -1.022
F9 2.004 -1.497 -0.417 3.036 -2.772 -3.623
F10 0.855 -1.876 1.204 -6.735 -7.132 4.084
F11 2.606 -0.945 1.647 0.090 0.169 -1.279
H12 0.675 0.726 1.372 -1.297 -1.386 -1.295
H13 -0.254 1.434 -0.720 0.842 -0.303 -0.381
H14 0.466 0.028 -1.543 0.517 -0.538 -2.104
H15 -1.143 -1.505 -0.346 -0.735 3.165 -0.220
H16 -3.451 -0.465 -0.885 0.831 -0.227 0.389
H17 -2.679 1.029 -1.075 -0.579 4.032 -1.912

Bond to hydrogen, length, relaxed length, force on H away from its neighbour:
C3–H12 1.172 1.091 -1.465
C4–H13 1.116 1.090 -0.505
C4–H14 1.034 1.090 2.188
C5–H15 1.258 1.083 -3.243
C6–H16 1.112 1.082 -0.626
C6–H17 0.992 1.082 4.494

COC(=O)C[SiH2]C1CCC1:

Energy above the relaxed shape: 0.219 eV

atom x y z Fx Fy Fz
C1 -2.257 1.138 2.089 -0.002 -0.001 -0.038
O2 -0.844 1.327 1.971 0.009 -0.007 0.017
C3 -0.451 1.888 0.811 -0.025 0.009 -0.040
O4 -1.225 2.216 -0.055 0.019 -0.006 0.022
C5 1.035 1.985 0.728 0.051 0.027 0.098
Si6 1.797 0.322 0.249 -0.225 0.020 -0.589
C7 0.819 -0.439 -1.179 0.285 -3.188 4.288
C8 1.211 -1.935 -1.545 -0.099 0.597 -0.467
C9 -0.292 -2.251 -1.692 0.075 0.063 0.122
C10 -0.598 -1.042 -0.783 0.164 0.432 -0.562
H11 -2.775 2.090 2.013 -0.001 0.010 0.006
H12 -2.616 0.477 1.303 0.002 0.001 0.005
H13 -2.412 0.693 3.064 -0.002 -0.006 0.021
H14 1.449 2.289 1.689 -0.024 0.010 -0.015
H15 1.288 2.724 -0.030 -0.002 -0.011 -0.002
H16 1.795 -0.570 1.430 -0.067 -0.045 -0.104
H17 3.199 0.572 -0.152 0.028 0.007 0.054
H18 0.764 0.155 -1.988 -0.271 1.961 -2.881
H19 1.653 -2.496 -0.721 0.004 0.226 0.087
H20 1.845 -2.039 -2.423 -0.007 -0.147 -0.022
H21 -0.632 -2.067 -2.709 0.000 0.007 -0.010
H22 -0.640 -3.231 -1.371 0.005 0.002 0.006
H23 -0.678 -1.344 0.264 0.208 0.129 -0.011
H24 -1.442 -0.407 -1.035 -0.123 -0.089 0.018

Bond to hydrogen, length, relaxed length, force on H away from its neighbour:
C1–H11 1.086 1.086 0.009
C1–H12 1.088 1.088 -0.005
C1–H13 1.083 1.083 0.022
C5–H14 1.090 1.090 -0.020
C5–H15 1.088 1.088 -0.007
Si6–H16 1.480 1.480 -0.056
Si6–H17 1.479 1.479 0.013
C7–H18 1.005 1.093 3.492
C8–H19 1.090 1.090 -0.049
C8–H20 1.088 1.088 0.028
C9–H21 1.088 1.088 0.011
C9–H22 1.088 1.088 -0.002
C10–H23 1.093 1.093 -0.061
C10–H24 1.086 1.086 0.039

C=CCN(C)C(=O)Cc1ccccc1:

Energy above the relaxed shape: 1.946 eV

atom x y z Fx Fy Fz
C1 -0.558 1.038 3.398 0.293 -1.033 -0.428
C2 0.082 -0.060 2.915 -0.580 1.741 -0.960
C3 0.733 -0.165 1.569 3.515 3.540 0.470
N4 0.896 1.193 0.848 -3.575 -3.629 -0.225
C5 1.989 2.003 1.180 -0.798 2.322 0.853
C6 -0.147 1.570 -0.001 3.105 2.332 -0.653
O7 -0.030 2.652 -0.640 -0.893 -1.948 1.112
C8 -1.245 0.584 -0.259 -0.898 1.224 0.114
C9 -0.885 -0.423 -1.302 -0.548 -3.706 2.407
C10 -1.258 -1.812 -0.957 2.366 2.086 -4.574
C11 -0.852 -2.732 -2.007 -4.734 -4.565 7.307
C12 -0.189 -2.483 -3.075 2.598 0.181 -6.652
C13 0.130 -1.159 -3.359 1.961 0.985 -1.556
C14 -0.132 -0.161 -2.447 -0.856 1.668 0.070
H15 -1.086 0.999 4.359 0.435 0.161 -0.476
H16 -0.606 1.958 2.784 0.008 -0.685 0.531
H17 0.214 -0.998 3.369 -0.409 -0.858 1.396
H18 1.834 -0.447 1.730 -1.463 -0.021 -0.119
H19 0.324 -0.876 0.923 -0.760 -1.019 -0.872
H20 2.025 2.140 2.278 0.268 -0.181 -0.425
H21 2.914 1.645 0.799 0.816 -0.321 -0.318
H22 1.731 2.994 0.751 0.595 -0.507 0.143
H23 -2.028 1.198 -0.710 -0.149 0.082 0.307
H24 -1.641 0.167 0.694 0.317 -0.013 -0.843
H25 -1.838 -2.112 -0.117 -0.198 -0.021 0.448
H26 -1.189 -3.861 -1.790 0.816 2.474 -0.577
H27 0.007 -3.264 -3.936 -0.334 1.435 2.170
H28 0.727 -0.884 -4.290 -1.031 -0.503 1.310
H29 0.072 0.925 -2.642 0.131 -1.221 0.043

Bond to hydrogen, length, relaxed length, force on H away from its neighbour:
C1–H15 1.097 1.079 -0.632
C1–H16 1.107 1.083 -0.864
C2–H17 1.050 1.084 1.318
C3–H18 1.148 1.093 -1.415
C3–H19 1.044 1.090 1.531
C5–H20 1.107 1.090 -0.435
C5–H21 1.063 1.092 0.933
C5–H22 1.110 1.084 -0.646
C8–H23 1.092 1.088 0.026
C8–H24 1.113 1.089 -0.830
C10–H25 1.064 1.083 0.468
C11–H26 1.198 1.081 -2.665
C12–H27 1.179 1.080 -2.591
C13–H28 1.140 1.081 -1.732
C14–H29 1.122 1.083 -1.165

FC(F)(F)COCC(F)(F)F:

Energy above the relaxed shape: 1.129 eV

atom x y z Fx Fy Fz
F1 -2.230 0.149 -1.933 -2.388 1.793 -1.822
C2 -1.508 -0.759 -1.449 5.573 -1.027 0.290
F3 -1.370 -1.842 -2.249 -0.620 0.476 -0.388
F4 -1.981 -1.166 -0.334 -2.018 -1.142 2.568
C5 -0.081 -0.216 -1.152 1.179 -0.691 -1.431
O6 -0.122 0.892 -0.296 0.056 -0.984 1.044
C7 0.004 0.507 1.074 1.866 3.498 -1.259
C8 1.409 0.636 1.561 1.936 -2.687 -2.258
F9 2.254 -0.205 0.826 -0.900 -0.665 0.491
F10 1.616 0.386 2.814 -0.768 -1.181 1.866
F11 1.948 1.747 1.349 0.812 4.653 -0.890
H12 0.405 0.092 -2.096 -0.572 0.137 0.274
H13 0.618 -1.018 -0.798 -1.011 0.434 0.054
H14 -0.288 -0.402 1.363 -1.746 -3.651 0.489
H15 -0.466 1.260 1.619 -1.398 1.037 0.969

Bond to hydrogen, length, relaxed length, force on H away from its neighbour:
C5–H12 1.106 1.087 -0.447
C5–H13 1.121 1.090 -0.924
C7–H14 0.998 1.089 3.980
C7–H15 1.042 1.087 1.888